**Bonds broken and formed, computed (gas phase, 298.15 K, bond dissociation enthalpies in kcal/mol, from a machine-learned potential, ±0.5 kcal/mol)**

NCN1CC(F)CC1=O + N → NCN + O=C1CC(F)CN1; broken C-N in NCN1CC(F)CC1=O 90.9, N-H in N 107.2; formed C-N in NCN 81.9, N-H in O=C1CC(F)CN1 108.5; ΔH 198.1 - 190.4 = 7.7 kcal/mol